## Enthalpies of isomers (computed, gas phase, 298.15 K)

### C15H24N6O2 (±1.4 kJ/mol)

| isomer | ΔH relative to the lowest isomer listed (kJ/mol) |
| --- | --- |
| C[C@H](c1nc[nH]n1)[C@H](/C=N/O)CC(=O)N1CNC[C@H]2CCC[C@@H]21 | 20 |
| C[C@H](c1nc[nH]n1)[C@H](/C=N/O)CC(=O)N1CNC[C@@H]2CCC[C@H]21 | 17 |
| C[C@H](c1nc[nH]n1)[C@@H](/C=N/O)CC(=O)N1CNC[C@H]2CCC[C@H]21 | 1 |
| C[C@H](c1nc[nH]n1)[C@H](/C=N/O)CC(=O)N1CNC[C@H]2CCC[C@H]21 | 0 |

### C12H19BFN5O3 (±1.3 kJ/mol)

| isomer | ΔH relative to the lowest isomer listed (kJ/mol) |
| --- | --- |
| N[C@H]1N[C@H]2[C@@H]1CCCC[C@H]2C(=O)Cn1nnc(B(O)O)c1F | 16 |
| N[C@H]1N[C@@H]2[C@H]1CCCC[C@@H]2C(=O)Cn1nnc(B(O)O)c1F | 16 |
| N[C@H]1N[C@H]2[C@H]1CCCC[C@H]2C(=O)Cn1nnc(B(O)O)c1F | 15 |
| N[C@H]1N[C@@H]2[C@H]1CCCC[C@H]2C(=O)Cn1nnc(B(O)O)c1F | 0 |

### C9H10ClNO3 (±3 kJ/mol)

| isomer | ΔH relative to the lowest isomer listed (kJ/mol) |
| --- | --- |
| O=[N+]([O-])[C@H](Cl)CCOc1ccccc1 | 398 |
| O=[N+]([O-])CC[C@H](Cl)Oc1ccccc1 | 371 |
| O=[N+]([O-])c1ccc([C@H](Cl)CCO)cc1 | 356 |
| O=[N+]([O-])c1ccc(CC[C@H](O)Cl)cc1 | 335 |
| N[C@](O)(CC(=O)O)c1ccc(Cl)cc1 | 19 |
| N[C@](O)(Cc1ccc(Cl)cc1)C(=O)O | 18 |
| NC(=O)C(O)(O)Cc1ccc(Cl)cc1 | 9 |
| NC(=O)CC(O)(O)c1ccc(Cl)cc1 | 0 |

### C13H13F3O2 (±1.2 kJ/mol)

| isomer | ΔH relative to the lowest isomer listed (kJ/mol) |
| --- | --- |
| COc1ccc(/C=C(/OC(F)(F)F)C2CC2)cc1 | 2 |
| COc1ccc(/C=C(\OC(F)(F)F)C2CC2)cc1 | 0 |